Reaction thermochemistry, calculated (gas phase, 298.15 K, from a machine-learned potential, ±4 kJ/mol):

reaction: heat of reaction (kJ/mol), ΔG (kJ/mol)
O=C(NC1CCCCCS1)n1cnc2ccccc21 + water (O) = NC1CCCCCS1 + O=C(O)n1cnc2ccccc21: 17.1, 7.6
O=C(NC1CCCCCS1)n1cnc2ccccc21 + nitric acid (O[N+](=O)[O-]) = O=C(NC1CCCCCS1)n1cnc2ccc([N+](=O)[O-])cc21 + water (O): -129.5, -123.2
O=C(NC1CCCCN1)n1ccnc1 + chlorine (ClCl) = O=C(NC1(Cl)CCCCN1)n1ccnc1 + hydrogen chloride (Cl): -144.3, -138.8
O=C(NC1CCCCN1)n1ccnc1 + chlorine (ClCl) = O=C(NC1CCCCN1)n1ccnc1Cl + hydrogen chloride (Cl): -108.6, -104.6
O=C(NC1CCCCc2c1ccc1c2CCS1)c1ccccc1 + nitric acid (O[N+](=O)[O-]) = O=C(NC1CCCCc2c1ccc1c2CCS1)c1ccc([N+](=O)[O-])cc1 + water (O): -124.6, -117.4
O=C(NC1CCCCc2c1ccc1c2CCS1)c1ccccc1 + chlorine (ClCl) = O=C(NC1CCCCc2c1ccc1c2CCS1)c1ccc(Cl)cc1 + hydrogen chloride (Cl): -119.5, -117.0
O=C(NC1CCCNC1)N(c1cncs1)C1CCC(O)CS1 = O=C1CCC(N(C(=O)NC2CCCNC2)c2cncs2)SC1 + hydrogen ([H][H]): 68.4, 30.5
O=C(NC1CCCNC1)N(c1cncs1)C1CCC(O)CS1 = O=C(NC1CCCNC1)N(c1cncs1)C1CC=CCS1 + water (O): 45.8, -6.2
O=C(NC1CCCNC1)NC1CCCc2scnc21 + nitric acid (O[N+](=O)[O-]) = O=C(NC1CCCNC1)NC1CCCc2sc([N+](=O)[O-])nc21 + water (O): -101.0, -95.4
O=C(NC1CCCNC1)NC1CCCc2scnc21 + water (O) = NC1CCCNC1 + O=C(O)NC1CCCc2scnc21: 17.7, 9.4
O=C(NC1CCCOC1)C1CCCCO1 + water (O) = NC1CCCOC1 + O=C(O)C1CCCCO1: 36.8, 30.2
O=C(NC1CCCSC1)c1ccccc1OCC1CCCCCC1 + methane (C) = CC1CCCCCC1 + COc1ccccc1C(=O)NC1CCCSC1: 34.7, 19.3
O=C(NC1CCCSC1)c1nnc[nH]1 + chlorine (ClCl) = O=C(NC1CCCSC1)c1nnc(Cl)[nH]1 + hydrogen chloride (Cl): -106.9, -104.0
O=C(NC1CCCSC1)c1nnc[nH]1 + chlorine (ClCl) = O=C(NC1CCCSC1Cl)c1nnc[nH]1 + hydrogen chloride (Cl): -122.6, -119.3
O=C(NC1CCN1)c1ccccc1 + chlorine (ClCl) = O=C(NC1CCN1)c1cccc(Cl)c1 + hydrogen chloride (Cl): -121.7, -119.8
O=C(NC1CCN1)c1ccccc1 + chlorine (ClCl) = O=C(NC1CCN1)c1ccccc1Cl + hydrogen chloride (Cl): -112.0, -108.8
O=C(NC1CCNC1)NC1CCCc2ccccc21 + chlorine (ClCl) = O=C(NC1CNC(Cl)C1)NC1CCCc2ccccc21 + hydrogen chloride (Cl): -147.4, -147.4
O=C(NC1CCNC1)NC1CCCc2ccccc21 + chlorine (ClCl) = O=C(NC1CCNC1)NC1CCCc2cccc(Cl)c21 + hydrogen chloride (Cl): -112.7, -113.2
O=C(NC1CCNC1)NC1CCc2ccccc21 + chlorine (ClCl) = O=C(NC1CCNC1)NC1(Cl)CCc2ccccc21 + hydrogen chloride (Cl): -130.8, -130.8
O=C(NC1CCNC1)NC1CCc2ccccc21 + water (O) = NC1CCc2ccccc21 + O=C(O)NC1CCNC1: 15.9, 2.8